**Enthalpies of isomers, calculated (gas phase, 298.15 K, ±2 kJ/mol)**

C13H16FNO:

isomer: relative enthalpy (kJ/mol)
CC(C)(C)[C@@H]1C(=O)N[C@H]1c1ccc(F)cc1: 0
CC(C)(C)CC(=O)/N=C/c1ccc(F)cc1: 10
CN(C)[C@@H]1CC[C@H](c2ccc(F)cc2)C1=O: 62
O=CN(Cc1ccc(F)cc1)CC1CCC1: 75
N=C(CC1CCC1)OCc1ccc(F)cc1: 112
CO/C(Cc1ccc(F)cc1)=N/CC1CC1: 152

C5H12N2O:

NCCCCC(N)=O: 0
CC(=O)N(C)CCN: 43
CO[C@@]1(N)CCNC1: 116
NC[C@@H]1CNCCO1: 121
CON1CCNCC1: 267

C9H14N2O:

NC[C@@H](CO)c1ccc(N)cc1: 0
CC(C)(C)[C@@H]1NC(=O)[C@H]1CC#N: 14
NCCOCc1ccc(N)cc1: 43
CN(C)[C@@H]1C[C@@H](C#N)CCC1=O: 58
CN(C)[C@@H]1CCC(=O)[C@@H](C#N)C1: 66
CN(C)COCc1ccncc1: 104
C#C[C@@H]1CCC[C@@H](NC(C)=O)N1: 114
C=C(C)[C@@H](N)C(=O)NCC#CC: 166
C#CN1CCC(NC(C)=O)CC1: 171
C#CCCNC(=O)[C@@H](N)C1CC1: 204
CC#C[C@@H](N)C(=O)NCC1CC1: 207
C#CC1CCN(NC(C)=O)CC1: 207